Computed geometry of COC(=O)C(=N)Cc1ccc([N+](=O)[O-])cc1, C10H10N2O4 (gas phase, Å, at the energy minimum)

Rotational constants (GHz): 1.040, 0.268, 0.242

26
COC(=O)C(=N)Cc1ccc([N+](=O)[O-])cc1
C -1.1164 -1.4362 0.5086
H -0.6745 -3.0062 1.9243
C -0.3233 -2.4099 1.0974
O 0.3404 2.3251 -0.6324
H -1.0552 0.7727 -2.0790
H -2.9406 2.3436 1.0136
N -2.9542 1.5465 0.3727
C -1.8291 1.4731 -0.2118
O -0.8921 3.3510 0.9426
C -0.7541 2.4915 0.1117
H -2.4864 -0.0729 -1.4669
C -0.6414 -0.6808 -0.5654
C 0.9543 -2.6113 0.5972
O 2.9312 -3.7843 0.7642
N 1.8030 -3.6393 1.2119
O 1.3302 -4.2874 2.1336
C 1.3967 3.2568 -0.3529
H 2.1985 2.9997 -1.0342
H 1.0237 -0.3187 -1.8655
H -2.1149 -1.2556 0.8844
C -1.5314 0.3690 -1.1877
C 1.4584 -1.8770 -0.4635
H 1.7180 3.1541 0.6797
H 1.0522 4.2727 -0.5238
H 2.4584 -2.0687 -0.8183
C 0.6486 -0.9075 -1.0402